Computed bonds broken and formed (isolated molecules, 298.15 K, bond dissociation enthalpies in kJ/mol, machine-learned potential, ±2 kJ/mol):

C#CC#CN1CCCO1 + Br (hydrogen bromide) → BrN1CCCO1 + C#CC#C (ethynylacetylene)
Broken: N-C in C#CC#CN1CCCO1 397.5, Br-H in Br (hydrogen bromide) 364.7
Formed: N-Br in BrN1CCCO1 150.8, C-H in C#CC#C (ethynylacetylene) 552.9
ΔH = 762.2 - 703.7 = 58.5 kJ/mol

C#CC#Cc1ncns1 + [H][H] (hydrogen) → c1ncsn1 + C#CC#C (ethynylacetylene)
Broken: C-C in C#CC#Cc1ncns1 574.9, H-H in [H][H] (hydrogen) 435.4
Formed: C-H in c1ncsn1 472.3, C-H in C#CC#C (ethynylacetylene) 552.9
ΔH = 1010.3 - 1025.2 = -14.9 kJ/mol

C#CC(=C(CCC(Br)N1CCC1)c1nnco1)c1nnc(SC)s1 + CCl (chloromethane) → CBr (bromomethane) + C#CC(=C(CCC(Cl)N1CCC1)c1nnco1)c1nnc(SC)s1
Broken: Br-C in C#CC(=C(CCC(Br)N1CCC1)c1nnco1)c1nnc(SC)s1 295.6, C-Cl in CCl (chloromethane) 349.7
Formed: Br-C in CBr (bromomethane) 293.5, C-Cl in C#CC(=C(CCC(Cl)N1CCC1)c1nnco1)c1nnc(SC)s1 338.5
ΔH = 645.3 - 632.0 = 13.3 kJ/mol